Calculated bond dissociation enthalpy by substituent (gas phase, 298.15 K, from a machine-learned potential, ±2 kJ/mol):

substituent: molecule, product, bond dissociation enthalpy (kJ/mol)
- 4-nitrophenyl: O=CCC([SiH3])Cc1ccc([N+](=O)[O-])cc1, O=CCC([SiH3])[CH]c1ccc([N+](=O)[O-])cc1 + [H], 357.5
- 4-pyridyl: O=CCC([SiH3])Cc1ccncc1, O=CCC([SiH3])[CH]c1ccncc1 + [H], 364.2
- cyano: N#CCC([SiH3])CC=O, N#C[CH]C([SiH3])CC=O + [H], 379.5
- cyclopropyl: O=CCC([SiH3])CC1CC1, O=CCC([SiH3])[CH]C1CC1 + [H], 395.3
- methyl: CCC([SiH3])CC=O, C[CH]C([SiH3])CC=O + [H], 400.9
- benzyl: O=CCC([SiH3])CCc1ccccc1, O=CCC([SiH3])[CH]Cc1ccccc1 + [H], 402.2
- H: CC([SiH3])CC=O, [CH2]C([SiH3])CC=O + [H], 416.2

- carboxy: O=C(O)BCCc1ccccc1, O=C(O)B[CH]Cc1ccccc1 + [H], 370.7
- H: BCCc1ccccc1, B[CH]Cc1ccccc1 + [H], 373.0
- 2-thienyl: B(CCc1ccccc1)c1cccs1, B([CH]Cc1ccccc1)c1cccs1 + [H], 375.7
- fluoromethyl: FCBCCc1ccccc1, FCB[CH]Cc1ccccc1 + [H], 377.0
- ethyl: CCBCCc1ccccc1, CCB[CH]Cc1ccccc1 + [H], 377.8
- trifluoromethoxy: FC(F)(F)OBCCc1ccccc1, FC(F)(F)OB[CH]Cc1ccccc1 + [H], 383.4
- dimethylamino: CN(C)BCCc1ccccc1, CN(C)B[CH]Cc1ccccc1 + [H], 389.8

- chloromethyl: CC(C)(C)C(CC=O)CCCl, [CH2]C(CCCl)C(C)(C)C + [CH]=O, 342.5
- allyl: C=CCCC(CC=O)C(C)(C)C, [CH2]C(CCC=C)C(C)(C)C + [CH]=O, 343.5
- carboxy: CC(C)(C)C(CC=O)CC(=O)O, [CH2]C(CC(=O)O)C(C)(C)C + [CH]=O, 346.3
- formyl: CC(C)(C)C(CC=O)CC=O, [CH2]C(CC=O)C(C)(C)C + [CH]=O, 347.6
- H: CC(CC=O)C(C)(C)C, [CH2]C(C)C(C)(C)C + [CH]=O, 348.0
- propynyl: CC#CCC(CC=O)C(C)(C)C, [CH2]C(CC#CC)C(C)(C)C + [CH]=O, 349.4